Reaction enthalpies from bond strengths, computed (isolated molecules, 298.15 K, bond dissociation enthalpies in kcal/mol, machine-learned potential, ±0.6 kcal/mol)

C#Cc1ccnc(-c2ccccc2)c1 + chloromethane (CCl) → toluene (Cc1ccccc1) + C#Cc1ccnc(Cl)c1: ΔH 2.3 kcal/mol
  broken: C-C in C#Cc1ccnc(-c2ccccc2)c1 114.5, C-Cl in chloromethane (CCl) 83.6
  formed: C-C in toluene (Cc1ccccc1) 103.0, C-Cl in C#Cc1ccnc(Cl)c1 92.8